# Calculated conformers (isolated molecules, atoms numbered as in the SMILES, hydrogens last, ±0.1 kcal/mol)

## CC(C)c1ccc(Cc2ccccc2)[nH]1

conformer: shape | energy above the lowest (kcal/mol)
- 1: C1-C2-C4-C5 -115°; C6-C7-C8-C9 134°; C7-C8-C9-C10 -57° | 0.00
- 2: C1-C2-C4-C5 -6°; C6-C7-C8-C9 133°; C7-C8-C9-C10 -65° | 0.11
- 3: C1-C2-C4-C5 -117°; C6-C7-C8-C9 -139°; C7-C8-C9-C10 -128° | 0.24
- 4: C1-C2-C4-C5 123°; C6-C7-C8-C9 -134°; C7-C8-C9-C10 -115° | 0.24
- 5: C1-C2-C4-C5 -113°; C6-C7-C8-C9 145°; C7-C8-C9-C10 -68° | 0.26

## CS(=O)(=O)c1nc(Nc2nn[nH]n2)no1

- 1: C1-S2-C5-N6 0°; N6-C7-N8-C9 180°; C7-N8-C9-N10 -180° | 0.00
- 2: C1-S2-C5-N6 -180°; N6-C7-N8-C9 180°; C7-N8-C9-N10 -180° | 0.85
- 3: C1-S2-C5-N6 1°; N6-C7-N8-C9 -1°; C7-N8-C9-N10 -179° | 1.10
- 4: C1-S2-C5-N6 -7°; N6-C7-N8-C9 -24°; C7-N8-C9-N10 -175° | 1.11
- 5: C1-S2-C5-N6 0°; N6-C7-N8-C9 -180°; C7-N8-C9-N10 -1° | 1.75

## C#CCS[C@H]1NC[C@](C=C)(C(=O)[C@H]2CCC[C@@H](NC)C2)C[C@@H]1F

- 1: C2-C3-S4-C5 -172°; C3-S4-C5-N6 64°; C7-C8-C9-C10 131°; C7-C8-C11-O12 -67°; C8-C11-C13-C14 157°; S4 on C5 equatorial; C9 on C8 axial; C11 on C8 equatorial; F23 on C22 equatorial; C11 on C13 equatorial; N18 on C17 equatorial | 0.00
- 2: C2-C3-S4-C5 -93°; C3-S4-C5-N6 48°; C7-C8-C9-C10 142°; C7-C8-C11-O12 -115°; C8-C11-C13-C14 121°; S4 on C5 equatorial; C9 on C8 axial; C11 on C8 equatorial; F23 on C22 equatorial; C11 on C13 equatorial; N18 on C17 equatorial | 1.02
- 3: C2-C3-S4-C5 61°; C3-S4-C5-N6 -91°; C7-C8-C9-C10 132°; C7-C8-C11-O12 -66°; C8-C11-C13-C14 156°; S4 on C5 equatorial; C9 on C8 axial; C11 on C8 equatorial; F23 on C22 equatorial; C11 on C13 equatorial; N18 on C17 equatorial | 1.68
- 4: C2-C3-S4-C5 63°; C3-S4-C5-N6 62°; C7-C8-C9-C10 -10°; C7-C8-C11-O12 -91°; C8-C11-C13-C14 -49°; S4 on C5 equatorial; C9 on C8 axial; C11 on C8 equatorial; F23 on C22 equatorial; C11 on C13 equatorial; N18 on C17 equatorial | 3.40
- 5: C2-C3-S4-C5 -64°; C3-S4-C5-N6 178°; C7-C8-C9-C10 120°; C7-C8-C11-O12 -40°; C8-C11-C13-C14 71° | 3.66

## C#CCS[C@H]1NC[C@](C=C)(C(=O)[C@@H]2CCC[C@@H](NC)C2)C[C@H]1F

- 1: C2-C3-S4-C5 -93°; C3-S4-C5-N6 58°; C7-C8-C9-C10 -22°; C7-C8-C11-O12 -119°; C8-C11-C13-C14 -120°; S4 on C5 equatorial; C9 on C8 axial; C11 on C8 equatorial; F23 on C22 axial; C11 on C13 equatorial; N18 on C17 axial | 0.00
- 2: C2-C3-S4-C5 53°; C3-S4-C5-N6 46°; C7-C8-C9-C10 -89°; C7-C8-C11-O12 37°; C8-C11-C13-C14 -73°; S4 on C5 axial; C9 on C8 equatorial; C11 on C8 axial; F23 on C22 equatorial; C11 on C13 equatorial; N18 on C17 axial | 0.28
- 3: C2-C3-S4-C5 63°; C3-S4-C5-N6 67°; C7-C8-C9-C10 -20°; C7-C8-C11-O12 -124°; C8-C11-C13-C14 -111° | 3.75
- 4: C2-C3-S4-C5 -175°; C3-S4-C5-N6 -161°; C7-C8-C9-C10 -19°; C7-C8-C11-O12 -115°; C8-C11-C13-C14 -124°; S4 on C5 equatorial; C9 on C8 axial; C11 on C8 equatorial; F23 on C22 axial; C11 on C13 equatorial; N18 on C17 axial | 3.86
- 5: C2-C3-S4-C5 62°; C3-S4-C5-N6 76°; C7-C8-C9-C10 -3°; C7-C8-C11-O12 -160°; C8-C11-C13-C14 -164° | 3.96

## C#CCS[C@H]1NC[C@](C=C)(C(=O)[C@@H]2CCC[C@@H](NC)C2)C[C@@H]1F

- 1: C2-C3-S4-C5 -63°; C3-S4-C5-N6 152°; C7-C8-C9-C10 -3°; C7-C8-C11-O12 -120°; C8-C11-C13-C14 -113°; S4 on C5 equatorial; C9 on C8 axial; C11 on C8 equatorial; F23 on C22 equatorial; C11 on C13 axial; N18 on C17 equatorial | 0.00
- 2: C2-C3-S4-C5 -63°; C3-S4-C5-N6 150°; C7-C8-C9-C10 -3°; C7-C8-C11-O12 -124°; C8-C11-C13-C14 -109°; S4 on C5 equatorial; C9 on C8 axial; C11 on C8 equatorial; F23 on C22 equatorial; C11 on C13 axial; N18 on C17 equatorial | 0.05
- 3: C2-C3-S4-C5 63°; C3-S4-C5-N6 61°; C7-C8-C9-C10 -22°; C7-C8-C11-O12 -38°; C8-C11-C13-C14 -168°; S4 on C5 equatorial; C9 on C8 axial; C11 on C8 equatorial; F23 on C22 equatorial; C11 on C13 axial; N18 on C17 equatorial | 0.08
- 4: C2-C3-S4-C5 -172°; C3-S4-C5-N6 65°; C7-C8-C9-C10 147°; C7-C8-C11-O12 -118°; C8-C11-C13-C14 -112°; S4 on C5 equatorial; C9 on C8 axial; C11 on C8 equatorial; F23 on C22 equatorial; C11 on C13 axial; N18 on C17 equatorial | 1.26
- 5: C2-C3-S4-C5 159°; C3-S4-C5-N6 -61°; C7-C8-C9-C10 -11°; C7-C8-C11-O12 6°; C8-C11-C13-C14 -122°; S4 on C5 equatorial; C9 on C8 axial; C11 on C8 equatorial; F23 on C22 equatorial; C11 on C13 axial; N18 on C17 equatorial | 1.38

## C#CCS[C@H]1NC[C@@](C=C)(C(=O)[C@H]2CCC[C@H](NC)C2)C[C@H]1F

- 1: C2-C3-S4-C5 -171°; C3-S4-C5-N6 157°; C7-C8-C9-C10 -12°; C7-C8-C11-O12 -127°; C8-C11-C13-C14 127°; S4 on C5 axial; C9 on C8 axial; C11 on C8 equatorial; F23 on C22 equatorial; C11 on C13 equatorial; N18 on C17 axial | 0.00
- 2: C2-C3-S4-C5 -165°; C3-S4-C5-N6 163°; C7-C8-C9-C10 11°; C7-C8-C11-O12 -179°; C8-C11-C13-C14 86°; S4 on C5 axial; C9 on C8 axial; C11 on C8 equatorial; F23 on C22 equatorial; C11 on C13 equatorial; N18 on C17 axial | 4.13
- 3: C2-C3-S4-C5 64°; C3-S4-C5-N6 144°; C7-C8-C9-C10 -132°; C7-C8-C11-O12 -14°; C8-C11-C13-C14 119° | 4.35
- 4: C2-C3-S4-C5 70°; C3-S4-C5-N6 -68°; C7-C8-C9-C10 178°; C7-C8-C11-O12 150°; C8-C11-C13-C14 168° | 5.22
- 5: C2-C3-S4-C5 -173°; C3-S4-C5-N6 56°; C7-C8-C9-C10 -130°; C7-C8-C11-O12 -39°; C8-C11-C13-C14 73° | 5.84